**Bonds broken and formed (computed, gas phase, 298.15 K, bond dissociation enthalpies in kcal/mol, machine-learned potential, ±0.6 kcal/mol)**

CC(C)COC(=O)C(O)O + O (water) -> CC(C)O (2-propanol) + COC(=O)C(O)O; broken C-C in CC(C)COC(=O)C(O)O 89.6, O-H in O (water) 118.6; formed C-O in CC(C)O (2-propanol) 95.4, C-H in COC(=O)C(O)O 100.1; ΔH 208.2 - 195.5 = 12.7 kcal/mol

N#CC(N)(Cc1ccc(N)cc1)C(=O)O + CCl (chloromethane) -> Cc1ccc(N)cc1 + N#CC(N)(CCl)C(=O)O; broken C-C in N#CC(N)(Cc1ccc(N)cc1)C(=O)O 108.1, C-Cl in CCl (chloromethane) 83.6; formed C-C in Cc1ccc(N)cc1 103.5, C-Cl in N#CC(N)(CCl)C(=O)O 85.1; ΔH 191.7 - 188.6 = 3.1 kcal/mol